Computed conformers of CC(C)(C)[C@H]1CC[C@H](c2ccncc2)C1=O (isolated molecules, atoms numbered as in the SMILES, hydrogens last, ±0.1 kcal/mol):

conformer: shape | energy above the lowest (kcal/mol)
- 1: C1-C2-C5-C6 -72°; C7-C8-C9-C10 -2° | 0.00
- 2: C1-C2-C5-C6 63°; C7-C8-C9-C10 176° | 2.08
- 3: C1-C2-C5-C6 -179°; C7-C8-C9-C10 -111° | 2.91